Computed reaction thermochemistry (gas phase, 298.15 K, from a machine-learned potential, ±0.03 eV):

| reaction | type | ΔH (eV) | Gibbs energy of reaction (eV) |
| --- | --- | --- | --- |
| NCc1cc([N+](=O)[O-])n[nH]1 + 3 [H][H] ⇌ NCc1cc(N)n[nH]1 + 2 O | reduction of the nitro group with hydrogen | -4.883 | -4.743 |
| NCc1cc([N+](=O)[O-])n[nH]1 + C ⇌ CN + Cc1cc([N+](=O)[O-])n[nH]1 | exchange of groups with methane | 0.239 | 0.124 |
| NCc1cc([N+](=O)[O-])n[nH]1 + ClCl ⇌ NCc1[nH]nc([N+](=O)[O-])c1Cl + Cl | chlorination of the aromatic ring | -0.992 | -0.969 |
| NCc1cc([N+](=O)[O-])n[nH]1 + ClCl ⇌ NC(Cl)c1cc([N+](=O)[O-])n[nH]1 + Cl | chlorination of a saturated carbon | -1.388 | -1.353 |
| Nc1cc(Br)n[nH]1 + Cl ⇌ Nc1cc(Cl)n[nH]1 + Br | exchange of bromine for chlorine | 0.037 | 0.037 |
| Nc1cc(Br)n[nH]1 + O[N+](=O)[O-] ⇌ Nc1[nH]nc(Br)c1[N+](=O)[O-] + O | nitration of the aromatic ring with nitric acid | -1.292 | -1.205 |
| Nc1cc(Br)n[nH]1 + ClCl ⇌ Nc1[nH]nc(Br)c1Cl + Cl | chlorination of the aromatic ring | -1.140 | -1.120 |